# Reaction enthalpies from bond strengths, calculated (gas phase, 298.15 K, bond dissociation enthalpies in kJ/mol, ±2 kJ/mol)

CN1CCC(Br)C1 + [H][H] (hydrogen) → C (methane) + BrC1CCNC1: ΔH -68.3 kJ/mol
  broken: C-N in CN1CCC(Br)C1 321.9, H-H in [H][H] (hydrogen) 435.4
  formed: C-H in C (methane) 438.0, N-H in BrC1CCNC1 387.6

CN1CCC(C(=O)O)C1 + [H][H] (hydrogen) → CN1CCCC1 + O=CO (formic acid): ΔH -2.8 kJ/mol
  broken: C-C in CN1CCC(C(=O)O)C1 381.9, H-H in [H][H] (hydrogen) 435.4
  formed: C-H in CN1CCCC1 408.5, C-H in O=CO (formic acid) 411.6

CN1CCC(C(F)(F)F)C1 + OO (hydrogen peroxide) → CN1CCC(O)C1 + OC(F)(F)F: ΔH -251.6 kJ/mol
  broken: C-C in CN1CCC(C(F)(F)F)C1 416.2, O-O in OO (hydrogen peroxide) 209.5
  formed: C-O in CN1CCC(O)C1 397.7, C-O in OC(F)(F)F 479.6